# Reaction energies, calculated (gas phase, 298.15 K, from a machine-learned potential, ±0.5 kcal/mol)

reaction: type, heat of reaction (kcal/mol), Gibbs energy of reaction (kcal/mol), log10 K
[N-]=[N+]=NC=CCl + hydrogen chloride (Cl) → [N-]=[N+]=NCC(Cl)Cl: addition of hydrogen chloride to the C=C bond, -11.0, -0.2, 0.2
[N-]=[N+]=NC=CCl + hydrogen ([H][H]) → [N-]=[N+]=NCCCl: hydrogenation of the C=C bond, -28.3, -19.6, 14.4
[N-]=[N+]=NC=CCl + hydrogen chloride (Cl) → [N-]=[N+]=NC(Cl)CCl: addition of hydrogen chloride to the C=C bond, -13.1, -2.4, 1.7
[N-]=[N+]=NC=CCl + 1,3-butadiene (C=CC=C) → [N-]=[N+]=NC1CC=CCC1Cl: Diels-Alder reaction with 1,3-butadiene, -42.4, -27.6, 20.2
[N-]=[N+]=NC=CCl + acetylene (C#C) → ClC=Cn1ccnn1: addition of acetylene to the azide, -63.4, -50.6, 37.1
[N-]=[N+]=NC=CCl + hydrogen bromide (Br) → [N-]=[N+]=NC(Br)CCl: addition of hydrogen bromide to the C=C bond, -15.2, -4.4, 3.3
[N-]=[N+]=NC=CCl + water (O) → [N-]=[N+]=NCC(O)Cl: addition of water to the C=C bond, -13.0, -1.4, 1.1
[N-]=[N+]=NC=CCl + hydrogen bromide (Br) → [N-]=[N+]=NCC(Cl)Br: addition of hydrogen bromide to the C=C bond, -12.6, -1.8, 1.3